**Length of the N:O bond by substituent (calculated, isolated molecules)**

substituent	molecule	length of the N:O bond (Å)
4-methoxyphenyl	C#Cc1cc(-c2ccc(OC)cc2)on1	1.386
methylsulfonyl	C#Cc1cc(S(C)(=O)=O)on1	1.389
chloro	C#Cc1cc(Cl)on1	1.391
acetamido	C#Cc1cc(NC(C)=O)on1	1.398
methoxy	C#Cc1cc(OC)on1	1.400